# Isomers, computed (isolated molecules, 298.15 K)

## C12H14F3N (±1.1 kJ/mol)

isomer: ΔH relative to the lowest isomer listed (kJ/mol)
CC(C)C/N=C/c1ccc(C(F)(F)F)cc1: 0.0
CC(C)C/N=C\c1ccc(C(F)(F)F)cc1: 25.2

## C13H16ClNO2 (±1.1 kJ/mol)

CO/C(Cc1ccc(Cl)cc1)=N/CCC(C)=O: 0.0
CO/C(Cc1ccc(Cl)cc1)=N\CCC(C)=O: 22.2

## C9H12BF3N2O4S (±1.3 kJ/mol)

C[C@@]12CN(C#N)CS[C@]1(B(O)O)[C@@H](OC(F)(F)F)[C@H]2O: 0.0
C[C@@]12CN(C#N)CS[C@]1(B(O)O)[C@@H](OC(F)(F)F)[C@@H]2O: 1.7
C[C@@]12CN(C#N)CS[C@@]1(B(O)O)[C@H](OC(F)(F)F)[C@H]2O: 37.3

## C11H12O4 (±3 kJ/mol)

O=C(O)CC(=O)[C@@H](O)Cc1ccccc1: 0.0
O=C(O)[C@@H](O)C(=O)CCc1ccccc1: 0.9
O=C(C[C@@H]1CO1)[C@H](O)Oc1ccccc1: 210.6